# Computed conformers (isolated molecules, atoms numbered as in the SMILES, hydrogens last, from a machine-learned potential, ±0.1 kcal/mol)

## C#C[C@@H]1CCCNCC[C@]1(Br)OC

{"conformer": "1", "shape": "C9-C10-O12-C13 -177°", "relative_energy_kcal_per_mol": 0.00}
{"conformer": "2", "shape": "C9-C10-O12-C13 -176°", "relative_energy_kcal_per_mol": 0.07}
{"conformer": "3", "shape": "C9-C10-O12-C13 49°", "relative_energy_kcal_per_mol": 0.10}
{"conformer": "4", "shape": "C9-C10-O12-C13 179°", "relative_energy_kcal_per_mol": 1.01}
{"conformer": "5", "shape": "C9-C10-O12-C13 51°", "relative_energy_kcal_per_mol": 1.07}

## CCNC(=O)NCC(C)(C)C

{"conformer": "1", "shape": "C1-C2-N3-C4 76°; C2-N3-C4-O5 14°; N3-C4-N6-C7 -169°; C4-N6-C7-C8 94°; N6-C7-C8-C9 -60°", "relative_energy_kcal_per_mol": 0.00}
{"conformer": "2", "shape": "C1-C2-N3-C4 75°; C2-N3-C4-O5 14°; N3-C4-N6-C7 -172°; C4-N6-C7-C8 -107°; N6-C7-C8-C9 61°", "relative_energy_kcal_per_mol": 0.08}
{"conformer": "3", "shape": "C1-C2-N3-C4 -177°; C2-N3-C4-O5 12°; N3-C4-N6-C7 -171°; C4-N6-C7-C8 94°; N6-C7-C8-C9 -60°", "relative_energy_kcal_per_mol": 0.56}
{"conformer": "4", "shape": "C1-C2-N3-C4 83°; C2-N3-C4-O5 -8°; N3-C4-N6-C7 172°; C4-N6-C7-C8 109°; N6-C7-C8-C9 60°", "relative_energy_kcal_per_mol": 0.64}